Distorted molecules, calculated positions (Å) and forces (kcal/mol/Å, ±0.2). Atoms in the order of the SMILES, hydrogens last

Br[C@H]1C[C@@H]1/C=C\C1CCC1:

Energy above the relaxed shape: 6.7 kcal/mol

{"atoms": ["Br", "C", "C", "C", "C", "C", "C", "C", "C", "C", "H", "H", "H", "H", "H", "H", "H", "H", "H", "H", "H", "H", "H"],
 "positions": [[-1.886, 1.552, -3.799], [-1.119, 2.246, -2.163], [-2.042, 2.507, -1.05], [-1.007, 1.364, -1.001], [0.196, 1.529, -0.141], [0.839, 0.524, 0.501], [0.482, -0.899, 0.579], [0.342, -1.574, 1.945], [0.954, -2.85, 1.32], [1.604, -1.984, 0.27], [-0.326, 2.955, -2.381], [-3.062, 2.236, -1.117], [-1.765, 3.396, -0.427], [-1.392, 0.393, -1.111], [0.63, 2.538, -0.047], [1.717, 0.802, 1.088], [-0.39, -1.126, -0.021], [-0.677, -1.658, 2.366], [0.978, -1.119, 2.662], [0.212, -3.533, 0.938], [1.623, -3.415, 1.992], [1.656, -2.333, -0.771], [2.525, -1.589, 0.527]],
 "forces": [[5.1, 1.6, 5.0], [-2.5, 10.5, -36.2], [34.1, 21.8, 31.3], [15.7, 25.3, 23.3], [9.3, -14.0, 5.4], [-1.1, 26.3, 1.2], [10.0, -11.4, -16.3], [-34.3, -18.7, -6.4], [18.5, -10.1, 38.8], [-52.4, 7.7, -40.4], [-3.9, -4.3, 0.3], [-15.9, -2.1, -2.9], [-13.9, -21.8, -14.0], [-10.1, -23.9, -2.1], [-8.9, -10.6, -3.6], [-2.5, 0.0, -2.8], [-4.2, -1.6, -3.6], [11.3, 3.3, -4.1], [16.0, 7.0, 15.6], [-6.5, -0.9, -5.6], [-5.9, 2.7, -9.0], [-1.2, -0.3, 8.1], [43.3, 13.3, 17.7]]}

NC(=O)[C@H]1CN1c1ccc(F)cc1:

Energy above the relaxed shape: 47.0 kcal/mol

{"atoms": ["N", "C", "O", "C", "C", "N", "C", "C", "C", "C", "F", "C", "C", "H", "H", "H", "H", "H", "H", "H", "H", "H"],
 "positions": [[-0.646, 2.274, 2.556], [-1.434, 1.211, 2.389], [-2.278, 0.933, 3.176], [-1.322, 0.595, 1.086], [-1.68, 1.24, -0.158], [-0.266, 0.936, 0.124], [0.42, -0.146, -0.473], [0.915, -1.187, 0.093], [1.758, -2.183, -0.47], [1.855, -2.095, -1.909], [2.495, -3.098, -2.528], [1.207, -1.056, -2.644], [0.574, -0.18, -1.918], [0.1, 2.362, 1.903], [-0.655, 2.693, 3.47], [-1.693, -0.514, 1.089], [-1.822, 2.3, -0.252], [-1.989, 0.722, -1.038], [0.88, -1.289, 1.281], [2.215, -3.044, -0.021], [1.355, -1.051, -3.616], [0.03, 0.697, -2.481]],
 "forces": [[16.5, 11.7, 5.0], [9.2, 42.0, -7.3], [-43.5, -33.3, 38.3], [-19.0, -100.6, -26.8], [28.9, 25.9, -44.4], [8.1, -3.2, 35.6], [-45.8, 65.0, -120.4], [74.6, -110.7, 170.9], [-21.9, 26.7, -101.0], [-11.5, -6.6, 62.7], [2.1, 7.9, -8.9], [58.0, -92.7, 86.5], [-90.6, 138.7, 24.8], [13.5, 9.1, -0.9], [5.3, 3.1, -4.5], [23.0, 45.9, 4.2], [-6.8, 7.2, 9.0], [-22.2, -17.1, 0.4], [-6.9, 8.7, -56.9], [-2.5, 2.3, 13.9], [5.1, 7.5, -105.0], [26.3, -37.4, 24.7]]}